Relaxed molecules, computed positions (Å). Atoms in the order of the SMILES, hydrogens last

C1: at (-1.16, 3.78, 3.96)
O2: at (0.08, 3.63, 3.29)
C3: at (0.18, 2.62, 2.38)
C4: at (1.40, 2.51, 1.72)
C5: at (1.59, 1.52, 0.78)
C6: at (0.58, 0.60, 0.47)
C7: at (0.82, -0.43, -0.61)
C8: at (0.42, 0.10, -2.00)
N9: at (-0.99, 0.40, -2.20)
C10: at (0.15, -1.76, -0.28)
N11: at (0.49, -2.82, -1.21)
C12: at (-0.34, -3.19, -2.22)
C13: at (0.17, -4.30, -3.11)
O14: at (-1.44, -2.68, -2.39)
C15: at (-0.63, 0.73, 1.14)
C16: at (-0.84, 1.73, 2.09)
H17: at (-1.96, 3.97, 3.25)
H18: at (-1.04, 4.63, 4.62)
H19: at (-1.40, 2.89, 4.54)
H20: at (2.19, 3.22, 1.96)
H21: at (2.55, 1.45, 0.28)
H22: at (1.90, -0.61, -0.65)
H23: at (0.99, 1.01, -2.18)
H24: at (0.71, -0.63, -2.75)
H25: at (-1.34, 1.01, -1.48)
H26: at (-1.53, -0.46, -2.20)
H27: at (0.43, -2.08, 0.73)
H28: at (-0.94, -1.67, -0.31)
H29: at (1.38, -3.26, -1.14)
H30: at (-0.54, -5.12, -3.07)
H31: at (0.19, -3.93, -4.13)
H32: at (1.15, -4.66, -2.83)
H33: at (-1.44, 0.04, 0.93)
H34: at (-1.80, 1.78, 2.59)

Bonds of each atom but hydrogen, with their lengths:
C1: O2 1.42, H17 1.09, H18 1.08, H19 1.09
O2: C1 1.42, C3 1.36
C3: O2 1.36, C4 1.39, C16 1.38
C4: C3 1.39, C5 1.38, H20 1.09
C5: C4 1.38, C6 1.40, H21 1.08
C6: C5 1.40, C7 1.51, C15 1.39
C7: C6 1.51, C8 1.54, C10 1.53, H22 1.10
C8: C7 1.54, N9 1.46, H23 1.09, H24 1.09
N9: C8 1.46, H25 1.01, H26 1.02
C10: C7 1.53, N11 1.45, H27 1.10, H28 1.09
N11: C10 1.45, C12 1.36, H29 1.00
C12: N11 1.36, C13 1.51, O14 1.22
C13: C12 1.51, H30 1.09, H31 1.09, H32 1.08
O14: C12 1.22
C15: C6 1.39, C16 1.40, H33 1.08
C16: C3 1.38, C15 1.40, H34 1.08

Double bond: C12=O14
Aromatic bonds: C3:C4, C3:C16, C4:C5, C5:C6, C6:C15, C15:C16

SMILES: COc1ccc([C@H](CN)CNC(C)=O)cc1


C1: at (1.69, 1.70, -0.76)
C2: at (0.97, 1.13, 0.43)
O3: at (0.86, 1.75, 1.47)
C4: at (0.35, -0.22, 0.25)
C5: at (-0.35, -0.91, 1.43)
C6: at (-1.47, -1.36, 0.46)
C7: at (-1.03, -0.22, -0.48)
O8: at (-1.10, -0.37, -1.87)
H9: at (1.96, 2.73, -0.59)
H10: at (2.59, 1.11, -0.95)
H11: at (1.06, 1.61, -1.65)
H12: at (1.02, -0.89, -0.29)
H13: at (0.20, -1.69, 1.95)
H14: at (-0.70, -0.17, 2.14)
H15: at (-2.50, -1.37, 0.80)
H16: at (-1.23, -2.32, 0.00)
H17: at (-1.57, 0.70, -0.24)
H18: at (-0.73, -1.22, -2.09)

Bonds of each atom but hydrogen, with their lengths:
C1: C2 1.50, H9 1.08, H10 1.09, H11 1.09
C2: C1 1.50, O3 1.22, C4 1.50
O3: C2 1.22
C4: C2 1.50, C5 1.54, C7 1.56, H12 1.09
C5: C4 1.54, C6 1.55, H13 1.09, H14 1.08
C6: C5 1.55, C7 1.54, H15 1.08, H16 1.09
C7: C4 1.56, C6 1.54, O8 1.40, H17 1.09
O8: C7 1.40, H18 0.95

Double bond: C2=O3

SMILES: CC(=O)[C@H]1CC[C@@H]1O


C1: at (-0.23, -2.35, 0.84)
O2: at (0.20, -1.49, -0.21)
C3: at (0.51, -0.15, 0.20)
O4: at (1.48, -0.15, 1.20)
C5: at (-0.72, 0.59, 0.70)
B6: at (-1.98, 0.55, -0.26)
O7: at (-2.16, -0.41, -1.20)
O8: at (-2.97, 1.49, -0.18)
C9: at (1.07, 0.48, -1.06)
C10: at (1.94, 1.65, -0.97)
O11: at (2.49, 0.34, -1.21)
H12: at (0.45, -2.29, 1.69)
H13: at (-0.21, -3.35, 0.43)
H14: at (-1.24, -2.11, 1.15)
H15: at (2.32, -0.35, 0.76)
H16: at (-0.41, 1.61, 0.92)
H17: at (-1.00, 0.15, 1.66)
H18: at (-1.42, -1.04, -1.17)
H19: at (-2.80, 2.15, 0.49)
H20: at (0.50, 0.30, -1.97)
H21: at (2.17, 2.06, 0.00)
H22: at (2.01, 2.32, -1.81)

Bonds of each atom but hydrogen, with their lengths:
C1: O2 1.42, H12 1.09, H13 1.08, H14 1.08
O2: C1 1.42, C3 1.44
C3: O2 1.44, O4 1.39, C5 1.52, C9 1.52
O4: C3 1.39, H15 0.97
C5: C3 1.52, B6 1.58, H16 1.09, H17 1.09
B6: C5 1.58, O7 1.36, O8 1.37
O7: B6 1.36, H18 0.97
O8: B6 1.37, H19 0.96
C9: C3 1.52, C10 1.46, O11 1.43, H20 1.09
C10: C9 1.46, O11 1.44, H21 1.08, H22 1.08
O11: C9 1.43, C10 1.44

SMILES: CO[C@](O)(CB(O)O)[C@H]1CO1


C1: at (-2.03, 0.23, -3.05)
C2: at (-0.98, 0.12, -1.97)
O3: at (0.16, -0.22, -2.24)
C4: at (-1.44, 0.45, -0.60)
C5: at (-0.69, 0.45, 0.51)
C6: at (0.73, 0.12, 0.64)
C7: at (1.53, 0.88, 1.69)
C8: at (1.18, -0.55, 1.92)
N9: at (2.24, -1.51, 1.79)
H10: at (-1.61, -0.07, -4.00)
H11: at (-2.39, 1.26, -3.11)
H12: at (-2.89, -0.40, -2.80)
H13: at (-2.48, 0.73, -0.51)
H14: at (-1.18, 0.73, 1.44)
H15: at (1.26, -0.17, -0.25)
H16: at (1.01, 1.63, 2.27)
H17: at (2.56, 1.09, 1.44)
H18: at (0.40, -0.74, 2.65)
H19: at (2.75, -1.61, 2.66)
H20: at (1.88, -2.42, 1.53)

Bonds of each atom but hydrogen, with their lengths:
C1: C2 1.51, H10 1.08, H11 1.09, H12 1.09
C2: C1 1.51, O3 1.22, C4 1.48
O3: C2 1.22
C4: C2 1.48, C5 1.34, H13 1.08
C5: C4 1.34, C6 1.46, H14 1.09
C6: C5 1.46, C7 1.52, C8 1.51, H15 1.08
C7: C6 1.52, C8 1.49, H16 1.08, H17 1.08
C8: C6 1.51, C7 1.49, N9 1.44, H18 1.09
N9: C8 1.44, H19 1.01, H20 1.01

Double bonds: C2=O3, C4=C5

SMILES: CC(=O)/C=C\[C@H]1C[C@@H]1N


C1: at (-0.91, -1.15, 0.24)
C2: at (0.25, -0.39, -0.37)
C3: at (1.55, -1.16, -0.21)
C4: at (0.40, 1.00, 0.28)
C5: at (-0.77, 1.86, 0.06)
C6: at (-1.73, 2.55, -0.15)
F7: at (-2.75, 3.29, -0.36)
H8: at (-1.85, -0.60, 0.14)
H9: at (-0.73, -1.33, 1.30)
H10: at (-1.03, -2.12, -0.25)
H11: at (0.06, -0.24, -1.43)
H12: at (1.48, -2.14, -0.67)
H13: at (2.39, -0.63, -0.67)
H14: at (1.79, -1.30, 0.85)
H15: at (0.56, 0.88, 1.35)
H16: at (1.28, 1.49, -0.12)

Bonds of each atom but hydrogen, with their lengths:
C1: C2 1.52, H8 1.09, H9 1.09, H10 1.09
C2: C1 1.52, C3 1.52, C4 1.54, H11 1.09
C3: C2 1.52, H12 1.08, H13 1.09, H14 1.10
C4: C2 1.54, C5 1.47, H15 1.09, H16 1.08
C5: C4 1.47, C6 1.20
C6: C5 1.20, F7 1.28
F7: C6 1.28

Triple bond: C5#C6

SMILES: CC(C)CC#CF


N1: at (-0.49, -1.06, -0.50)
C2: at (-0.78, -0.52, 0.62)
C3: at (-1.42, -1.22, 1.80)
O4: at (-1.79, -2.54, 1.49)
O5: at (-0.53, 0.75, 0.91)
C6: at (0.07, 1.53, -0.15)
C7: at (1.55, 1.18, -0.37)
C8: at (1.89, 0.97, -1.83)
O9: at (2.73, 1.61, -2.40)
O10: at (1.19, 0.01, -2.44)
H11: at (-0.77, -2.04, -0.47)
H12: at (-2.26, -0.62, 2.14)
H13: at (-0.69, -1.26, 2.60)
H14: at (-2.67, -2.53, 1.10)
H15: at (-0.04, 2.55, 0.18)
H16: at (-0.52, 1.38, -1.05)
H17: at (1.77, 0.26, 0.17)
H18: at (2.19, 1.97, 0.01)
H19: at (0.57, -0.41, -1.81)

Bonds of each atom but hydrogen, with their lengths:
N1: C2 1.28, H11 1.02
C2: N1 1.28, C3 1.51, O5 1.33
C3: C2 1.51, O4 1.41, H12 1.09, H13 1.08
O4: C3 1.41, H14 0.96
O5: C2 1.33, C6 1.45
C6: O5 1.45, C7 1.54, H15 1.08, H16 1.09
C7: C6 1.54, C8 1.51, H17 1.09, H18 1.09
C8: C7 1.51, O9 1.20, O10 1.34
O9: C8 1.20
O10: C8 1.34, H19 0.98

Double bonds: N1=C2, C8=O9

SMILES: N=C(CO)OCCC(=O)O


C1: at (-0.83, -3.28, -0.51)
C2: at (-0.01, -2.20, -1.15)
O3: at (0.48, -2.26, -2.25)
O4: at (0.12, -1.14, -0.34)
C5: at (0.90, -0.06, -0.88)
C6: at (0.96, 1.02, 0.17)
C7: at (-0.42, 1.58, 0.50)
C8: at (-0.38, 2.69, 1.51)
F9: at (-1.60, 3.16, 1.77)
F10: at (0.15, 2.28, 2.67)
F11: at (0.36, 3.72, 1.08)
H12: at (-0.35, -3.60, 0.41)
H13: at (-1.81, -2.88, -0.25)
H14: at (-0.93, -4.11, -1.19)
H15: at (0.43, 0.29, -1.80)
H16: at (1.89, -0.43, -1.13)
H17: at (1.60, 1.82, -0.19)
H18: at (1.42, 0.62, 1.08)
H19: at (-1.07, 0.80, 0.90)
H20: at (-0.90, 1.98, -0.40)

Bonds of each atom but hydrogen, with their lengths:
C1: C2 1.50, H12 1.09, H13 1.09, H14 1.08
C2: C1 1.50, O3 1.21, O4 1.34
O3: C2 1.21
O4: C2 1.34, C5 1.44
C5: O4 1.44, C6 1.51, H15 1.09, H16 1.09
C6: C5 1.51, C7 1.53, H17 1.09, H18 1.10
C7: C6 1.53, C8 1.50, H19 1.09, H20 1.10
C8: C7 1.50, F9 1.33, F10 1.34, F11 1.34
F9: C8 1.33
F10: C8 1.34
F11: C8 1.34

Double bond: C2=O3

SMILES: CC(=O)OCCCC(F)(F)F


O1: at (3.85, 0.39, 1.83)
N2: at (3.54, -0.12, 0.77)
O3: at (3.68, 0.36, -0.34)
C4: at (2.93, -1.51, 0.88)
O5: at (2.28, -1.89, -0.26)
C6: at (1.06, -1.31, -0.50)
C7: at (0.48, -0.34, 0.21)
C8: at (-0.84, 0.21, -0.11)
C9: at (-1.14, 1.52, 0.27)
C10: at (-2.37, 2.10, -0.02)
C11: at (-3.30, 1.34, -0.71)
F12: at (-4.50, 1.89, -1.00)
C13: at (-3.05, 0.04, -1.09)
C14: at (-1.82, -0.53, -0.78)
H15: at (3.78, -2.17, 1.03)
H16: at (2.30, -1.47, 1.76)
H17: at (0.61, -1.74, -1.38)
H18: at (0.99, 0.12, 1.04)
H19: at (-0.40, 2.10, 0.80)
H20: at (-2.61, 3.11, 0.26)
H21: at (-3.82, -0.53, -1.61)
H22: at (-1.64, -1.56, -1.05)

Bonds of each atom but hydrogen, with their lengths:
O1: N2 1.22
N2: O1 1.22, O3 1.22, C4 1.52
O3: N2 1.22
C4: N2 1.52, O5 1.37, H15 1.09, H16 1.08
O5: C4 1.37, C6 1.37
C6: O5 1.37, C7 1.33, H17 1.08
C7: C6 1.33, C8 1.47, H18 1.08
C8: C7 1.47, C9 1.40, C14 1.40
C9: C8 1.40, C10 1.39, H19 1.08
C10: C9 1.39, C11 1.39, H20 1.08
C11: C10 1.39, F12 1.35, C13 1.38
F12: C11 1.35
C13: C11 1.38, C14 1.39, H21 1.09
C14: C8 1.40, C13 1.39, H22 1.08

Double bonds: O1=N2, C6=C7
Aromatic bonds: C8:C9, C8:C14, C9:C10, C10:C11, C11:C13, C13:C14

SMILES: O=[N+]([O-])CO/C=C/c1ccc(F)cc1